## Bond dissociation enthalpy by substituent (calculated, isolated molecules, 298.15 K, ±0.5 kcal/mol)

| substituent | molecule | product | bond dissociation enthalpy (kcal/mol) |
| --- | --- | --- | --- |
| isopropyl | CC(C)CNC(=O)c1cccc(N)c1 | CC(C)C[N]C(=O)c1cccc(N)c1 + [H] | 106.3 |
| mercapto | Nc1cccc(C(=O)NCS)c1 | Nc1cccc(C(=O)[N]CS)c1 + [H] | 106.3 |
| bromo | Nc1cccc(C(=O)NCBr)c1 | Nc1cccc(C(=O)[N]CBr)c1 + [H] | 107.2 |
| benzyl | Nc1cccc(C(=O)NCCc2ccccc2)c1 | Nc1cccc(C(=O)[N]CCc2ccccc2)c1 + [H] | 107.3 |
| methoxy | COCNC(=O)c1cccc(N)c1 | COC[N]C(=O)c1cccc(N)c1 + [H] | 107.4 |
| hydroxy | Nc1cccc(C(=O)NCO)c1 | Nc1cccc(C(=O)[N]CO)c1 + [H] | 107.5 |
| formyl | Nc1cccc(C(=O)NCC=O)c1 | Nc1cccc(C(=O)[N]CC=O)c1 + [H] | 108.7 |
| acetoxy | CC(=O)OCNC(=O)c1cccc(N)c1 | CC(=O)OC[N]C(=O)c1cccc(N)c1 + [H] | 110.5 |